Bond lengths and angles (calculated, gas phase, atoms numbered as in the SMILES, hydrogens last)

**C=CCO[C@H](C=C)C(F)(F)F**

| bond | length (Å) |
| --- | --- |
| C1=C2 | 1.332 |
| C2-C3 | 1.495 |
| C3-O4 | 1.429 |
| O4-C5 | 1.401 |
| C5-C6 | 1.500 |
| C6=C7 | 1.329 |
| C5-C8 | 1.525 |
| C8-F9 | 1.339 |
| C8-F10 | 1.341 |
| C8-F11 | 1.328 |
| C1-H12 | 1.080 |
| C1-H13 | 1.083 |
| C2-H14 | 1.084 |
| C3-H15 | 1.092 |
| C3-H16 | 1.088 |
| C5-H17 | 1.096 |
| C6-H18 | 1.082 |
| C7-H19 | 1.080 |
| C7-H20 | 1.079 |

| angle | value (degrees) |
| --- | --- |
| C1-C2-C3 | 123.2 |
| C2-C3-O4 | 111.7 |
| C3-O4-C5 | 114.4 |
| O4-C5-C6 | 111.3 |
| O4-C5-C8 | 109.0 |
| C6-C5-C8 | 110.4 |
| C5-C6-C7 | 123.4 |
| C5-C8-F9 | 111.1 |
| C5-C8-F10 | 110.4 |
| C5-C8-F11 | 112.6 |
| F9-C8-F10 | 107.2 |
| F9-C8-F11 | 107.5 |
| F10-C8-F11 | 107.8 |

**CC(=O)NC[C@H](O)CO**

| bond | length (Å) |
| --- | --- |
| C1-C2 | 1.506 |
| C2=O3 | 1.226 |
| C2-N4 | 1.352 |
| N4-C5 | 1.451 |
| C5-C6 | 1.529 |
| C6-O7 | 1.415 |
| C6-C8 | 1.519 |
| C8-O9 | 1.414 |
| C1-H10 | 1.086 |
| C1-H11 | 1.089 |
| C1-H12 | 1.088 |
| N4-H13 | 1.003 |
| C5-H14 | 1.088 |
| C5-H15 | 1.089 |
| C6-H16 | 1.092 |
| O7-H17 | 0.964 |
| C8-H18 | 1.089 |
| C8-H19 | 1.092 |
| O9-H20 | 0.969 |

| angle | value (degrees) |
| --- | --- |
| C1-C2-O3 | 121.4 |
| C1-C2-N4 | 116.3 |
| O3-C2-N4 | 122.4 |
| C2-N4-C5 | 122.2 |
| N4-C5-C6 | 114.3 |
| C5-C6-O7 | 108.0 |
| C5-C6-C8 | 113.0 |
| O7-C6-C8 | 109.8 |
| C6-C8-O9 | 110.3 |

**Brc1nccnn1**

| bond | length (Å) |
| --- | --- |
| Br1-C2 | 1.876 |
| C2:N3 | 1.331 |
| N3:C4 | 1.324 |
| C4:C5 | 1.393 |
| C5:N6 | 1.327 |
| N6:N7 | 1.333 |
| N7:C2 | 1.327 |
| C4-H8 | 1.082 |
| C5-H9 | 1.080 |

| angle | value (degrees) |
| --- | --- |
| Br1-C2-N3 | 116.6 |
| Br1-C2-N7 | 115.3 |
| N3-C2-N7 | 128.1 |
| C2-N3-C4 | 113.9 |
| N3-C4-C5 | 120.7 |
| C4-C5-N6 | 121.5 |
| C5-N6-N7 | 118.5 |
| N6-N7-C2 | 117.3 |

**C#C[C@H]1[C@H](OC)c2ccnc(O)c2CN1C#Cc1nnns1**

| bond | length (Å) |
| --- | --- |
| C1#C2 | 1.205 |
| C2-C3 | 1.468 |
| C3-C4 | 1.536 |
| C4-O5 | 1.408 |
| O5-C6 | 1.415 |
| C4-C7 | 1.506 |
| C7:C8 | 1.399 |
| C8:C9 | 1.378 |
| C9:N10 | 1.344 |
| N10:C11 | 1.315 |
| C11-O12 | 1.350 |
| C11:C13 | 1.403 |
| C13-C14 | 1.498 |
| C14-N15 | 1.460 |
| N15-C16 | 1.329 |
| C16#C17 | 1.212 |
| C17-C18 | 1.404 |
| C18:N19 | 1.321 |
| N19:N20 | 1.351 |
| N20:N21 | 1.277 |
| N21:S22 | 1.682 |
| N15-C3 | 1.463 |
| S22:C18 | 1.706 |
| C13:C7 | 1.382 |
| C1-H23 | 1.062 |
| C3-H24 | 1.089 |
| C4-H25 | 1.097 |
| C6-H26 | 1.093 |
| C6-H27 | 1.092 |
| C6-H28 | 1.085 |
| C8-H29 | 1.080 |
| C9-H30 | 1.081 |
| O12-H31 | 0.964 |
| C14-H32 | 1.096 |
| C14-H33 | 1.088 |

| angle | value (degrees) |
| --- | --- |
| C1-C2-C3 | 177.8 |
| C2-C3-C4 | 110.9 |
| C2-C3-N15 | 112.2 |
| C4-C3-N15 | 108.4 |
| C3-C4-O5 | 111.8 |
| C3-C4-C7 | 110.8 |
| O5-C4-C7 | 107.3 |
| C4-O5-C6 | 113.4 |
| C4-C7-C8 | 119.9 |
| C4-C7-C13 | 121.0 |
| C8-C7-C13 | 119.1 |
| C7-C8-C9 | 118.8 |
| C8-C9-N10 | 123.1 |
| C9-N10-C11 | 117.2 |

**C=C(C)[C@H]1CNC1=O**

| bond | length (Å) |
| --- | --- |
| C1=C2 | 1.335 |
| C2-C3 | 1.500 |
| C2-C4 | 1.496 |
| C4-C5 | 1.556 |
| C5-N6 | 1.462 |
| N6-C7 | 1.367 |
| C7=O8 | 1.201 |
| C7-C4 | 1.549 |
| C1-H9 | 1.081 |
| C1-H10 | 1.081 |
| C3-H11 | 1.087 |
| C3-H12 | 1.091 |
| C3-H13 | 1.091 |
| C4-H14 | 1.088 |
| C5-H15 | 1.088 |
| C5-H16 | 1.088 |
| N6-H17 | 1.006 |

| angle | value (degrees) |
| --- | --- |
| C1-C2-C3 | 122.4 |
| C1-C2-C4 | 120.7 |
| C3-C2-C4 | 116.9 |
| C2-C4-C5 | 117.8 |
| C2-C4-C7 | 116.1 |
| C5-C4-C7 | 85.1 |
| C4-C5-N6 | 87.7 |
| C5-N6-C7 | 95.8 |
| N6-C7-O8 | 133.0 |
| N6-C7-C4 | 91.4 |
| O8-C7-C4 | 135.6 |

**NC(=O)c1nc(/C(F)=N/O)cnc1Cc1ccc(N)nc1C(F)F**

| bond | length (Å) |
| --- | --- |
| N1-C2 | 1.349 |
| C2=O3 | 1.218 |
| C2-C4 | 1.507 |
| C4:N5 | 1.334 |
| N5:C6 | 1.327 |
| C6-C7 | 1.470 |
| C7-F8 | 1.322 |
| C7=N9 | 1.270 |
| N9-O10 | 1.386 |
| C6:C11 | 1.394 |
| C11:N12 | 1.326 |
| N12:C13 | 1.338 |
| C13-C14 | 1.510 |
| C14-C15 | 1.503 |
| C15:C16 | 1.396 |
| C16:C17 | 1.378 |
| C17:C18 | 1.401 |
| C18-N19 | 1.381 |
| C18:N20 | 1.330 |
| N20:C21 | 1.338 |
| C21-C22 | 1.504 |
| C22-F23 | 1.362 |
| C22-F24 | 1.364 |
| C13:C4 | 1.406 |
| C21:C15 | 1.389 |
| N1-H25 | 1.004 |
| N1-H26 | 1.002 |
| O10-H27 | 0.960 |
| C11-H28 | 1.081 |
| C14-H29 | 1.087 |
| C14-H30 | 1.091 |
| C16-H31 | 1.082 |
| C17-H32 | 1.081 |
| N19-H33 | 1.006 |
| N19-H34 | 1.004 |
| C22-H35 | 1.086 |

| angle | value (degrees) |
| --- | --- |
| N1-C2-O3 | 123.9 |
| N1-C2-C4 | 113.9 |
| O3-C2-C4 | 122.1 |
| C2-C4-N5 | 115.5 |
| C2-C4-C13 | 122.8 |
| N5-C4-C13 | 121.7 |
| C4-N5-C6 | 117.8 |
| N5-C6-C7 | 117.4 |
| N5-C6-C11 | 120.9 |
| C7-C6-C11 | 121.7 |
| C6-C7-F8 | 116.1 |
| C6-C7-N9 | 121.1 |
| F8-C7-N9 | 122.8 |
| C7-N9-O10 | 112.0 |